Tautomers, computed (gas phase, 298.15 K, machine-learned potential, ±2 kJ/mol)

tautomer A: tautomer B, ΔH (A to B) (kJ/mol), ΔG (A to B) (kJ/mol), B at equilibrium (%)
- CC(=O)NCC(=O)C=CCS: CC(=O)N=CC(=O)CCCS, 38.3, 40.3, <1
- CC(=O)NCC(=O)C=CCS: C=C(O)N=CC(O)=CCCS, 103.7, 109.8, <1
- CC(=O)NCC(=O)C=CCS: CC(=O)N=CC(O)=CCCS, 44.0, 48.0, <1
- CC(=O)NCC(=O)C=CCS: C=C(O)NCC(=O)C=CCS, 110.1, 112.8, <1
- CC(=O)NCC(=O)C=CC[N+](=O)[O-]: C=C(O)NC=C(O)C=CC=[N+]([O-])O, 148.7, 151.5, <1
- CC(=O)NCC(=O)C=CC[N+](=O)[O-]: CC(=O)NC=C(O)C=CC[N+](=O)[O-], 12.4, 16.2, <1
- CC(=O)NCC(=O)C=CC[N+](=O)[O-]: CC(=O)NC=C(O)C=CC=[N+]([O-])O, 40.6, 40.5, <1
- CC(=O)NCC(=O)C=CC[N+](=O)[O-]: CC(O)=NCC(=O)C=CC=[N+]([O-])O, 82.5, 84.4, <1
- CC(=O)NCC=CC(=O)CBr: CC(=O)NCC=CC(O)=CBr, 25.8, 27.2, <1
- CC(=O)NCC=CC(=O)CBr: CC(O)=NCC=CC(=O)CBr, 50.0, 57.6, <1
- CC(=O)NCC=CC(=O)CBr: C=C(O)NCC=CC(=O)CBr, 101.4, 105.5, <1
- CC(=O)NCC=CC(=O)CBr: CC(O)=NCC=CC(O)=CBr, 84.2, 92.7, <1
- CC(=O)NCC=CC(=O)CC#N: CC(O)=NCC=CC(=O)CC#N, 52.4, 58.6, <1
- CC(=O)NCC=CC(=O)CC#N: CC(O)=NCC=CC(O)=CC#N, 64.2, 66.2, <1
- CC(=O)NCC=CC(=O)CC#N: C=C(O)NCC=CC(O)=CC#N, 119.3, 124.6, <1
- CC(=O)NCC=CC(=O)CC#N: CC(=O)NCC=CC(O)=CC#N, -1.0, 6.2, 8
- CC(=O)NCC=CC(=O)CC(C)(C)C: CC(=O)NCC=CC(O)=CC(C)(C)C, 43.6, 40.5, <1
- CC(=O)NCC=CC(=O)CC(C)(C)C: CC(O)=NCC=CC(O)=CC(C)(C)C, 98.5, 97.8, <1
- CC(=O)NCC=CC(=O)CC(C)(C)C: CC(O)=NCC=CC(=O)CC(C)(C)C, 46.5, 51.6, <1
- CC(=O)NCC=CC(=O)CC(C)(C)C: C=C(O)NCC=CC(O)=CC(C)(C)C, 152.2, 151.4, <1
- CC(=O)NCC=CC(=O)CC(C)C: CC(O)=NCC=CC(O)=CC(C)C, 94.4, 93.5, <1
- CC(=O)NCC=CC(=O)CC(C)C: C=C(O)NCC=CC(=O)CC(C)C, 103.8, 105.1, <1
- CC(=O)NCC=CC(=O)CC(C)C: CC(O)=NCC=CC(=O)CC(C)C, 56.5, 55.3, <1
- CC(=O)NCC=CC(=O)CC(C)C: CC(=O)NCC=CC(O)=CC(C)C, 41.1, 37.5, <1